# Enthalpies of isomers (computed, isolated molecules, 298.15 K, from a machine-learned potential, ±0.011 eV)

## C16H20N2O2S

isomer: relative enthalpy (eV)
O=C[C@H]1C[C@H]2[C@@H]3CCCC[C@H]3[C@@H](Oc3ccncn3)[C@H]2S1: 0.000
O=C[C@H]1C[C@H]2[C@@H]3CCCC[C@@H]3[C@H](Oc3ccncn3)[C@H]2S1: 0.050
O=C[C@H]1C[C@@H]2[C@H]3CCCC[C@H]3[C@@H](Oc3ccncn3)[C@@H]2S1: 0.083
O=C[C@H]1C[C@@H]2[C@H]3CCCC[C@H]3[C@@H](Oc3ccncn3)[C@H]2S1: 0.392

## C7H15NOSi

CC(=O)[C@H]1C[N@@]1[Si](C)(C)C: 0.000
CC(=O)[C@H]1C[N@]1[Si](C)(C)C: 0.001